# Bond strengths (computed, gas phase, 298.15 K, ±0.5 kcal/mol)

## CC(=O)NCC(=O)O

bond: radicals formed; bond dissociation enthalpy (kcal/mol)
C-C: methyl radical, [CH3] + O=[C]NCC(=O)O; 89.4
C-N: acetyl radical, C[C]=O + [NH]CC(=O)O; 96.8
C-N: CC([NH])=O + [CH2]C(=O)O; 91.9
C-C: [CH2]NC(C)=O + O=[C]O; 86.4
C-O: CC(=O)NC[C]=O + hydroxyl radical, [OH]; 110.7
C-H: [CH2]C(=O)NCC(=O)O + hydrogen atom, [H]; 98.6
N-H: CC(=O)[N]CC(=O)O + hydrogen atom, [H]; 108.9
C-H: CC(=O)N[CH]C(=O)O + hydrogen atom, [H]; 83.9
O-H: CC(=O)NCC([O])=O + hydrogen atom, [H]; 111.6

## C=CN1CCC(F)CC1

C-N: vinyl radical, [CH]=C + FC1CC[N]CC1; 96.6
C-F: C=CN1CC[CH]CC1 + fluorine atom, [F]; 115.2
C-H: [CH]=CN1CCC(F)CC1 + hydrogen atom, [H]; 112.8
C-H: C=[C]N1CCC(F)CC1 + hydrogen atom, [H]; 107.0
C-H: C=CN1[CH]CC(F)CC1 + hydrogen atom, [H]; 91.9
C-H: C=CN1C[CH]C(F)CC1 + hydrogen atom, [H]; 101.5
C-H: C=CN1CC[C](F)CC1 + hydrogen atom, [H]; 98.7

## NCc1cnc(CN)o1

C-N: amino radical, [NH2] + [CH2]c1cnc(CN)o1; 71.0
C-C: [CH2]N + NCc1nc[c]o1; 105.9
C-C: NCc1cn[c]o1 + [CH2]N; 104.8
C-N: [CH2]c1ncc(CN)o1 + amino radical, [NH2]; 73.1
N-H: [NH]Cc1cnc(CN)o1 + hydrogen atom, [H]; 101.9
C-H: N[CH]c1cnc(CN)o1 + hydrogen atom, [H]; 79.9
C-H: NCc1[c]nc(CN)o1 + hydrogen atom, [H]; 119.0
C-H: N[CH]c1ncc(CN)o1 + hydrogen atom, [H]; 79.1
N-H: [NH]Cc1ncc(CN)o1 + hydrogen atom, [H]; 100.8

## CCC(=N)CC1CO1

C-C: methyl radical, [CH3] + [CH2]C(=N)CC1CO1; 80.7
C-C: ethyl radical, [CH2]C + N=[C]CC1CO1; 88.4
C-C: CC[C]=N + [CH2]C1CO1; 85.9
C-C: [CH2]C(=N)CC + [CH]1CO1; 87.7
C-H: [CH2]CC(=N)CC1CO1 + hydrogen atom, [H]; 101.7
C-H: C[CH]C(=N)CC1CO1 + hydrogen atom, [H]; 89.4
N-H: CCC(=[N])CC1CO1 + hydrogen atom, [H]; 90.7
C-H: CCC(=N)[CH]C1CO1 + hydrogen atom, [H]; 89.4
C-H: CCC(=N)C[C]1CO1 + hydrogen atom, [H]; 102.1
C-H: CCC(=N)CC1[CH]O1 + hydrogen atom, [H]; 104.6

## COC(=O)c1ccns1

C-O: methyl radical, [CH3] + [O]C(=O)c1ccns1; 89.9
C-O: methoxy radical, C[O] + O=[C]c1ccns1; 100.8
C-C: CO[C]=O + [c]1ccns1; 110.2
C-H: [CH2]OC(=O)c1ccns1 + hydrogen atom, [H]; 99.6
C-H: COC(=O)c1[c]cns1 + hydrogen atom, [H]; 117.9
C-H: COC(=O)c1c[c]ns1 + hydrogen atom, [H]; 111.5

## C#CCCC(O)CN

C-C: [C]#C + [CH2]CC(O)CN; 125.5
C-C: C#C[CH2] + [CH2]C(O)CN; 79.9
C-C: C#CC[CH2] + NC[CH]O; 87.0
C-O: C#CCC[CH]CN + hydroxyl radical, [OH]; 98.8
C-C: C#CCC[CH]O + [CH2]N; 81.2
C-N: C#CCCC([CH2])O + amino radical, [NH2]; 88.5
C-H: [C]#CCCC(O)CN + hydrogen atom, [H]; 133.1
C-H: C#C[CH]CC(O)CN + hydrogen atom, [H]; 89.2
C-H: C#CC[CH]C(O)CN + hydrogen atom, [H]; 101.1
C-H: C#CCC[C](O)CN + hydrogen atom, [H]; 93.0
O-H: C#CCCC([O])CN + hydrogen atom, [H]; 107.2
C-H: C#CCCC(O)[CH]N + hydrogen atom, [H]; 94.2
N-H: C#CCCC(O)C[NH] + hydrogen atom, [H]; 100.4